# Geometry and vibrations of C#CC[C@@H](Br)[C@@H]1CC[C@@H](C)C1, C10H15Br (calculated, isolated molecules, Å, at the energy minimum)

Harmonic vibrations (cm^-1): 40, 54, 94, 122, 168, 175, 229, 232, 244, 294, 342, 368, 426, 447, 529, 561, 592, 647, 659, 698, 790, 836, 876, 918, 935, 937, 954, 973, 1008, 1035, 1050, 1094, 1117, 1136, 1151, 1184, 1208, 1232, 1244, 1271, 1298, 1321, 1323, 1328, 1337, 1355, 1370, 1385, 1399, 1416, 1479, 1490, 1495, 1503, 1507, 1511, 2174, 3018, 3025, 3028, 3036, 3043, 3047, 3061, 3092, 3093, 3098, 3100, 3103, 3107, 3114, 3461
Zero-point energy: 592 kJ/mol
Entropy at 298.15 K (vibrations below 60 cm^-1 counted as 60): 459.1 J/(mol K)
Rotational constants (GHz): 0.889, 0.604, 0.405

26
C#CC[C@@H](Br)[C@@H]1CC[C@@H](C)C1
Br 1.501 -0.892 2.312
H -0.931 4.850 1.034
C 0.086 1.546 2.433
C 0.179 0.457 0.126
H 0.401 -2.367 -0.379
H -1.572 -0.554 -1.804
H -0.030 1.441 -0.300
H -1.103 -0.939 1.183
C -0.641 3.909 1.431
C -1.155 -0.294 0.304
H -0.183 -3.148 -2.676
H 1.996 -0.601 -0.536
H -1.975 -1.979 -0.844
C -0.320 2.843 1.894
H 1.099 0.189 -1.826
C -1.263 -1.161 -0.948
C 0.433 -2.263 -2.521
H 0.668 1.694 3.342
H 1.477 -2.559 -2.626
C 0.172 -1.639 -1.163
H -1.997 0.386 0.435
H -0.797 0.967 2.706
H 0.205 -1.550 -3.316
C 0.914 0.757 1.420
C 0.993 -0.372 -0.895
H 1.845 1.279 1.212